## Conformers of C=C(C)C(=O)CCC(=O)[C@H]1CO1, computed (isolated molecules, atoms numbered as in the SMILES, hydrogens last, from a machine-learned potential, ±0.4 kJ/mol)

| conformer | shape | ΔE (kJ/mol) |
| --- | --- | --- |
| 1 | C1-C2-C4-O5 -180°; C2-C4-C6-C7 177°; C4-C6-C7-C8 -68°; C6-C7-C8-O9 -30°; C7-C8-C10-C11 -55° | 0.00 |
| 2 | C1-C2-C4-O5 -7°; C2-C4-C6-C7 178°; C4-C6-C7-C8 -68°; C6-C7-C8-O9 -30°; C7-C8-C10-C11 -55° | 7.70 |
| 3 | C1-C2-C4-O5 180°; C2-C4-C6-C7 -180°; C4-C6-C7-C8 66°; C6-C7-C8-O9 25°; C7-C8-C10-C11 -51° | 8.76 |
| 4 | C1-C2-C4-O5 179°; C2-C4-C6-C7 -178°; C4-C6-C7-C8 -178°; C6-C7-C8-O9 -5°; C7-C8-C10-C11 -53° | 10.00 |
| 5 | C1-C2-C4-O5 -174°; C2-C4-C6-C7 170°; C4-C6-C7-C8 -83°; C6-C7-C8-O9 -120°; C7-C8-C10-C11 -154° | 23.46 |